Computed reaction thermochemistry (gas phase, 298.15 K, from a machine-learned potential, ±0.8 kcal/mol)

reaction: type | reaction enthalpy (kcal/mol) | ΔG (kcal/mol)
COC(=O)c1cccc(C2CC2)n1 + ClCl (chlorine) ⇌ O=C(OCCl)c1cccc(C2CC2)n1 + Cl (hydrogen chloride): chlorination of a saturated carbon | -28.2 | -27.3
COC(=O)c1cccc(C2CC2)n1 + [H][H] (hydrogen) ⇌ COC(=O)c1cccc(C(C)C)n1: opening of the three-membered ring with hydrogen | -35.5 | -27.6
COC(=O)c1cccc(C2CC2)n1 + [H][H] (hydrogen) ⇌ CCCc1cccc(C(=O)OC)n1: opening of the three-membered ring with hydrogen | -34.0 | -26.1
COC(=O)c1cccc(C2CC2)n1 + ClCl (chlorine) ⇌ COC(=O)c1nc(C2CC2)ccc1Cl + Cl (hydrogen chloride): chlorination of the aromatic ring | -23.9 | -23.4
COC(=O)c1cccc(Cc2ccccc2)n1 + O[N+](=O)[O-] (nitric acid) ⇌ COC(=O)c1cccc(Cc2ccccc2[N+](=O)[O-])n1 + O (water): nitration of the aromatic ring with nitric acid | -28.6 | -26.5
COC(=O)c1cccc(Cc2ccccc2)n1 + ClCl (chlorine) ⇌ COC(=O)c1cccc(C(Cl)c2ccccc2)n1 + Cl (hydrogen chloride): chlorination of a saturated carbon | -27.6 | -26.8
COC(=O)c1cccc(Cc2ccccc2)n1 + ClCl (chlorine) ⇌ O=C(OCCl)c1cccc(Cc2ccccc2)n1 + Cl (hydrogen chloride): chlorination of a saturated carbon | -28.2 | -27.2
COC(=O)c1cccc(Cl)n1 + O[N+](=O)[O-] (nitric acid) ⇌ COC(=O)c1cc([N+](=O)[O-])cc(Cl)n1 + O (water): nitration of the aromatic ring with nitric acid | -25.7 | -24.2
COC(=O)c1cccc(Cl)n1 + O (water) ⇌ CO (methanol) + O=C(O)c1cccc(Cl)n1: hydrolysis of the C(=O)-O bond | 2.3 | 1.4
COC(=O)c1cccc(Cl)n1 + ClCl (chlorine) ⇌ O=C(OCCl)c1cccc(Cl)n1 + Cl (hydrogen chloride): chlorination of a saturated carbon | -27.7 | -26.9